## Conformers, computed (gas phase, atoms numbered as in the SMILES, hydrogens last, machine-learned potential, ±0.004 eV)

### CC(C)N1CSC[C@]1(/C=C\C(C)(C)CCO)Oc1nncc(Cl)n1

conformer	shape	energy above the lowest (eV)
1	C1-C2-N4-C5 58°; C7-C8-C9-C10 70°; C9-C10-C11-C12 -140°; C10-C11-C14-C15 168°; C11-C14-C15-O16 -82°	0.000
2	C1-C2-N4-C5 -75°; C7-C8-C9-C10 -72°; C9-C10-C11-C12 37°; C10-C11-C14-C15 -44°; C11-C14-C15-O16 177°	0.117
3	C1-C2-N4-C5 83°; C7-C8-C9-C10 -103°; C9-C10-C11-C12 -73°; C10-C11-C14-C15 60°; C11-C14-C15-O16 -169°	0.178
4	C1-C2-N4-C5 161°; C7-C8-C9-C10 -63°; C9-C10-C11-C12 -12°; C10-C11-C14-C15 68°; C11-C14-C15-O16 -71°	0.208
5	C1-C2-N4-C5 -73°; C7-C8-C9-C10 -62°; C9-C10-C11-C12 -18°; C10-C11-C14-C15 179°; C11-C14-C15-O16 178°	0.233

### CC(C)N1c2ccc(OC(F)(F)F)c(F)c2CS[C@H]1NO

conformer	shape	energy above the lowest (eV)
1	C1-C2-N4-C5 -139°; C7-C8-O9-C10 -10°; C8-O9-C10-F11 -56°; S18-C19-N20-O21 -163°; C19-N20-O21-H35 -110°	0.000
2	C1-C2-N4-C5 -143°; C7-C8-O9-C10 5°; C8-O9-C10-F11 -63°; S18-C19-N20-O21 -75°; C19-N20-O21-H35 106°	0.032
3	C1-C2-N4-C5 -99°; C7-C8-O9-C10 -88°; C8-O9-C10-F11 -176°; S18-C19-N20-O21 -76°; C19-N20-O21-H35 108°	0.065
4	C1-C2-N4-C5 21°; C7-C8-O9-C10 1°; C8-O9-C10-F11 60°; S18-C19-N20-O21 -163°; C19-N20-O21-H35 -108°	0.071
5	C1-C2-N4-C5 -143°; C7-C8-O9-C10 -88°; C8-O9-C10-F11 -57°; S18-C19-N20-O21 70°; C19-N20-O21-H35 -124°	0.146

### CC(C)NC(=O)[C@H]1C[C@H]1C(C)(C)C

conformer	shape	energy above the lowest (eV)
1	C1-C2-N4-C5 159°; C2-N4-C5-O6 -3°; N4-C5-C7-C8 168°; C8-C9-C10-C11 8°	0.000
2	C1-C2-N4-C5 81°; C2-N4-C5-O6 2°; N4-C5-C7-C8 -172°; C8-C9-C10-C11 27°	0.030
3	C1-C2-N4-C5 157°; C2-N4-C5-O6 0°; N4-C5-C7-C8 32°; C8-C9-C10-C11 156°	0.033
4	C1-C2-N4-C5 -62°; C2-N4-C5-O6 -1°; N4-C5-C7-C8 36°; C8-C9-C10-C11 35°	0.104

### CC(C)NC(=O)[C@H]1C[C@@H]1C(C)(C)C

conformer	shape	energy above the lowest (eV)
1	C1-C2-N4-C5 160°; C2-N4-C5-O6 -3°; N4-C5-C7-C8 152°; C8-C9-C10-C11 -151°	0.000
2	C1-C2-N4-C5 -158°; C2-N4-C5-O6 3°; N4-C5-C7-C8 149°; C8-C9-C10-C11 -32°	0.000
3	C1-C2-N4-C5 -62°; C2-N4-C5-O6 0°; N4-C5-C7-C8 150°; C8-C9-C10-C11 87°	0.071

### CC(C)NC(=O)c1cc2ccncc2cc1NO

conformer	shape	energy above the lowest (eV)
1	C1-C2-N4-C5 158°; C2-N4-C5-O6 -1°; N4-C5-C7-C8 -39°; C15-C16-N17-O18 -21°; C16-N17-O18-H33 122°; hydrogen bond N17-H···O6 2.01 Å	0.000
2	C1-C2-N4-C5 -63°; C2-N4-C5-O6 0°; N4-C5-C7-C8 -39°; C15-C16-N17-O18 -21°; C16-N17-O18-H33 122°; hydrogen bond N17-H···O6 2.00 Å	0.075
3	C1-C2-N4-C5 159°; C2-N4-C5-O6 -5°; N4-C5-C7-C8 45°; C15-C16-N17-O18 106°; C16-N17-O18-H33 84°; hydrogen bond O18-H···O6 1.81 Å	0.108
4	C1-C2-N4-C5 -156°; C2-N4-C5-O6 -3°; N4-C5-C7-C8 -153°; C15-C16-N17-O18 -113°; C16-N17-O18-H33 -104°	0.112
5	C1-C2-N4-C5 -158°; C2-N4-C5-O6 6°; N4-C5-C7-C8 155°; C15-C16-N17-O18 14°; C16-N17-O18-H33 -122°	0.112

### CC(C)NC(=O)c1cncc(C(=O)Nc2ccccn2)c1

conformer	shape	energy above the lowest (eV)
1	C1-C2-N4-C5 77°; C2-N4-C5-O6 3°; N4-C5-C7-C8 160°; C10-C11-C12-O13 -158°; C11-C12-N14-C15 -179°	0.000
2	C1-C2-N4-C5 159°; C2-N4-C5-O6 -3°; N4-C5-C7-C8 20°; C10-C11-C12-O13 -22°; C11-C12-N14-C15 178°	0.002
3	C1-C2-N4-C5 -158°; C2-N4-C5-O6 -1°; N4-C5-C7-C8 -158°; C10-C11-C12-O13 161°; C11-C12-N14-C15 179°	0.004
4	C1-C2-N4-C5 -157°; C2-N4-C5-O6 -1°; N4-C5-C7-C8 26°; C10-C11-C12-O13 -154°; C11-C12-N14-C15 -179°	0.031